## Tautomers, calculated (gas phase, 298.15 K, ±2 kJ/mol)

tautomer A: tautomer B; ΔH (A to B) (kJ/mol); ΔG (A to B) (kJ/mol)
CSC1C=NC=CC1=S: CSc1cnccc1S; -110; -110
CSc1c[nH]ccc1=S: CSc1cnccc1S; -32; -33
CC(=O)c1cc(C(=N)O)ccn1: CC(=O)c1cc(C(N)=O)ccn1; -49; -50
C=C(O)c1cc(C(N)=O)ccn1: CC(=O)c1cc(C(N)=O)ccn1; -37; -40
C=C(O)c1cc(C(=N)O)ccn1: CC(=O)c1cc(C(N)=O)ccn1; -84; -89
CSCC(O)=NC=CO: CSCC(=O)NCC=O; -81; -82
CSCC(O)=NCC=O: CSCC(=O)NCC=O; -56; -58
CSCC(=O)NC=CO: CSCC(=O)NCC=O; -14; -17
CSC=C(O)NC=CO: CSCC(=O)NCC=O; -119; -113
CNC(O)=Cc1ccc(F)cc1: CNC(=O)Cc1ccc(F)cc1; -88; -91
CN=C(O)Cc1ccc(F)cc1: CNC(=O)Cc1ccc(F)cc1; -60; -63
C=CC(=CO)CC(C#N)C=C: C=CC(C#N)CC(C=C)C=O; -13; -17
C#CC(O)n1nnc(C(=N)O)n1: C#CC(O)n1nnc(C(N)=O)n1; -51; -53
C=C(O)C=CN(C)CS(C)=O: CC(=O)C=CN(C)CS(C)=O; -60; -61
N#CC1=CC=CC(Br)C1=S: N#Cc1cccc(Br)c1S; -116; -115